# Calculated bond dissociation enthalpies (isolated molecules, 298.15 K, machine-learned potential, ±2 kJ/mol)

## NC(O)C(=O)NCC(F)F

bond	radicals formed	bond dissociation enthalpy (kJ/mol)
C-F	NC(O)C(=O)NC[CH]F + fluorine atom ([F])	508.7
N-H	NC(O)C(=O)[N]CC(F)F + hydrogen atom ([H])	476.1
O-H	NC([O])C(=O)NCC(F)F + hydrogen atom ([H])	456.4
C-N	NC(O)[C]=O + [NH]CC(F)F	435.4
C-H	NC(O)C(=O)NC[C](F)F + hydrogen atom ([H])	431.8
N-H	[NH]C(O)C(=O)NCC(F)F + hydrogen atom ([H])	429.7
C-N	[NH]C(=O)C(N)O + [CH2]C(F)F	425.6
C-H	NC(O)C(=O)N[CH]C(F)F + hydrogen atom ([H])	400.1
C-O	N[CH]C(=O)NCC(F)F + hydroxyl radical ([OH])	373.3
C-C	[CH2]NC(=O)C(N)O + F[CH]F	370.5
C-C	N[CH]O + O=[C]NCC(F)F	370.4
C-H	N[C](O)C(=O)NCC(F)F + hydrogen atom ([H])	352.0
C-N	amino radical ([NH2]) + O=C([CH]O)NCC(F)F	334.7

## NC(O)C(=O)NCC=O

bond	radicals formed	bond dissociation enthalpy (kJ/mol)
N-H	NC(O)C(=O)[N]CC=O + hydrogen atom ([H])	467.8
O-H	NC([O])C(=O)NCC=O + hydrogen atom ([H])	454.0
C-N	NC(O)[C]=O + [NH]CC=O	433.3
N-H	[NH]C(O)C(=O)NCC=O + hydrogen atom ([H])	428.9
C-N	[NH]C(=O)C(N)O + [CH2]C=O	389.2
C-H	NC(O)C(=O)NC[C]=O + hydrogen atom ([H])	378.9
C-O	N[CH]C(=O)NCC=O + hydroxyl radical ([OH])	373.0
C-C	N[CH]O + O=[C]NCC=O	367.3
C-H	N[C](O)C(=O)NCC=O + hydrogen atom ([H])	355.8
C-H	NC(O)C(=O)N[CH]C=O + hydrogen atom ([H])	337.7
C-N	amino radical ([NH2]) + O=CCNC(=O)[CH]O	332.0
C-C	[CH2]NC(=O)C(N)O + formyl radical ([CH]=O)	321.3

## NC(O)C(=O)NCCO

bond	radicals formed	bond dissociation enthalpy (kJ/mol)
N-H	NC(O)C(=O)[N]CCO + hydrogen atom ([H])	473.3
O-H	NC([O])C(=O)NCCO + hydrogen atom ([H])	454.9
O-H	NC(O)C(=O)NCC[O] + hydrogen atom ([H])	443.3
C-N	NC(O)[C]=O + [NH]CCO	432.6
N-H	[NH]C(O)C(=O)NCCO + hydrogen atom ([H])	430.3
C-N	[NH]C(=O)C(N)O + [CH2]CO	427.2
C-O	[CH2]CNC(=O)C(N)O + hydroxyl radical ([OH])	403.6
C-H	NC(O)C(=O)N[CH]CO + hydrogen atom ([H])	392.4
C-H	NC(O)C(=O)NC[CH]O + hydrogen atom ([H])	388.2
C-O	N[CH]C(=O)NCCO + hydroxyl radical ([OH])	375.5
C-C	N[CH]O + O=[C]NCCO	369.6
C-H	N[C](O)C(=O)NCCO + hydrogen atom ([H])	353.6
C-C	[CH2]NC(=O)C(N)O + [CH2]O	342.6
C-N	amino radical ([NH2]) + O=C([CH]O)NCCO	337.1

## NC(O)C(=O)NCCc1ccccc1

bond	radicals formed	bond dissociation enthalpy (kJ/mol)
C-H	NC(O)C(=O)NCCc1cc[c]cc1 + hydrogen atom ([H])	472.6
C-H	NC(O)C(=O)NCCc1c[c]ccc1 + hydrogen atom ([H])	471.0
C-H	NC(O)C(=O)NCCc1[c]cccc1 + hydrogen atom ([H])	467.0
N-H	NC(O)C(=O)[N]CCc1ccccc1 + hydrogen atom ([H])	463.6
O-H	NC([O])C(=O)NCCc1ccccc1 + hydrogen atom ([H])	454.5
C-N	NC(O)[C]=O + [NH]CCc1ccccc1	436.8
C-C	[CH2]CNC(=O)C(N)O + phenyl radical ([c]1ccccc1)	436.8
N-H	[NH]C(O)C(=O)NCCc1ccccc1 + hydrogen atom ([H])	426.4
C-N	[NH]C(=O)C(N)O + [CH2]Cc1ccccc1	425.7
C-H	NC(O)C(=O)N[CH]Cc1ccccc1 + hydrogen atom ([H])	390.3
C-H	NC(O)C(=O)NC[CH]c1ccccc1 + hydrogen atom ([H])	377.6
C-C	N[CH]O + O=[C]NCCc1ccccc1	367.1
C-O	N[CH]C(=O)NCCc1ccccc1 + hydroxyl radical ([OH])	358.4
C-H	N[C](O)C(=O)NCCc1ccccc1 + hydrogen atom ([H])	352.6
C-N	amino radical ([NH2]) + O=C([CH]O)NCCc1ccccc1	333.5
C-C	[CH2]NC(=O)C(N)O + benzyl radical ([CH2]c1ccccc1)	301.8